Calculated reaction enthalpies from bond strengths (gas phase, 298.15 K, bond dissociation enthalpies in kJ/mol, ±2 kJ/mol)

CC(=O)CNC(=O)C(N)C(C)=O + Br (hydrogen bromide) -> CC(=O)CBr + CC(=O)C(N)C(N)=O; broken C-N in CC(=O)CNC(=O)C(N)C(C)=O 392.7, Br-H in Br (hydrogen bromide) 364.7; formed C-Br in CC(=O)CBr 261.6, N-H in CC(=O)C(N)C(N)=O 480.5; ΔH 757.4 - 742.1 = 15.3 kJ/mol